Reaction energies (computed, gas phase, 298.15 K, from a machine-learned potential, ±3 kJ/mol):

reaction: reaction enthalpy (kJ/mol)
C=CC1CCC(=O)C(Cc2ccccc2)C1 + chlorine (ClCl) -> C=CC1CCC(=O)C(Cc2ccccc2)C1Cl + hydrogen chloride (Cl): -127.4
C=CC1CCC(=O)C(Cc2ccccc2)C1 + water (O) -> CC(O)C1CCC(=O)C(Cc2ccccc2)C1: -45.2
C=CC1CCC(=O)C(Cc2ccccc2)C1 + water (O) -> O=C1CCC(CCO)CC1Cc1ccccc1: -28.1
C=CC1CCC(=O)C(Cc2ccccc2)C1 + methane (C) -> ethylene (C=C) + CC1CCC(=O)C(Cc2ccccc2)C1: 19.1
C=CC1CCC(=O)C(Cc2ccccc2)C1 + nitric acid (O[N+](=O)[O-]) -> C=CC1CCC(=O)C(Cc2cccc([N+](=O)[O-])c2)C1 + water (O): -129.0
C=CC1CCC(=O)C(Cc2ccccc2)C1 + hydrogen chloride (Cl) -> O=C1CCC(CCCl)CC1Cc1ccccc1: -63.0
C=CC1CCC(=O)C(Cc2ccccc2)C1 + bromine (BrBr) -> O=C1CCC(C(Br)CBr)CC1Cc1ccccc1: -125.1
C=CC1CCC(=O)C(Cc2ccccc2)C1 + hydrogen ([H][H]) -> CCC1CCC(=O)C(Cc2ccccc2)C1: -126.2
C=CC1CCC(=O)C(Cl)C1 + chlorine (ClCl) -> C=CC1(Cl)CCC(=O)C(Cl)C1 + hydrogen chloride (Cl): -126.6
C=CC1CCC(=O)C(Cl)C1 + water (O) -> C=CC1CCC(O)(O)C(Cl)C1: -40.5
C=CC1CCC(=O)C(Cl)C1 + methane (C) -> ethylene (C=C) + CC1CCC(=O)C(Cl)C1: 18.9
C=CC1CCC(=O)C(Cl)C1 + bromine (BrBr) -> O=C1CCC(C(Br)CBr)CC1Cl: -122.7
C=CC1CCC(=O)C(Cl)C1 + hydrogen cyanide (C#N) -> C=CC1CCC(O)(C#N)C(Cl)C1: -63.4
C=CC1CCC(=O)C(Cl)C1 + water (O) -> O=C1CCC(CCO)CC1Cl: -34.1
C=CC1CCC(=O)C(Cl)C1 + water (O) -> CC(O)C1CCC(=O)C(Cl)C1: -49.2
C=CC1CCC(=O)C(Cl)C1 + hydrogen ([H][H]) -> C=CC1CCC(O)C(Cl)C1: -82.1
C=CC1CCC(=O)C(N(C)C)C1 + bromine (BrBr) -> CN(C)C1CC(C(Br)CBr)CCC1=O: -118.3
C=CC1CCC(=O)C(N(C)C)C1 + hydrogen chloride (Cl) -> CN(C)C1CC(CCCl)CCC1=O: -53.8
C=CC1CCC(=O)C(N(C)C)C1 + hydrogen ([H][H]) -> C=CC1CCC(O)C(N(C)C)C1: -74.9
C=CC1CCC(=O)C(N(C)C)C1 + hydroxylamine (NO) -> C=CC1CCC(=NO)C(N(C)C)C1 + water (O): -35.3
C=CC1CCC(=O)C(N(C)C)C1 + hydrogen ([H][H]) -> CCC1CCC(=O)C(N(C)C)C1: -125.1
C=CC1CCC(=O)C(N(C)C)C1 + hydrogen chloride (Cl) -> CC(Cl)C1CCC(=O)C(N(C)C)C1: -70.1
C=CC1CCC(=O)C(N(C)C)C1 + water (O) -> C=CC1CCC(O)(O)C(N(C)C)C1: -37.6
C=CC1CCC(=O)C(N(C)C)C1 + methanol (CO) -> C=CC1CCC(O)(OC)C(N(C)C)C1: -52.6